Reaction thermochemistry (computed, gas phase, 298.15 K, machine-learned potential, ±3 kJ/mol)

reaction: reaction enthalpy (kJ/mol) | ΔG (kJ/mol)
- COCCOC + ClCl (chlorine) ⇌ COCC(Cl)OC + Cl (hydrogen chloride): -143.4 | -141.1
- COCCOC + C (methane) ⇌ CCOC + COC (dimethyl ether): 16.7 | 10.2
- NC(=O)n1cncn1 + O[N+](=O)[O-] (nitric acid) ⇌ NC(=O)n1cnc([N+](=O)[O-])n1 + O (water): -86.4 | -80.9
- NC(=O)n1cncn1 + O[N+](=O)[O-] (nitric acid) ⇌ NC(=O)n1ncnc1[N+](=O)[O-] + O (water): -59.5 | -54.7